# Bond dissociation enthalpy by substituent (calculated, isolated molecules, 298.15 K, machine-learned potential, ±0.5 kcal/mol)

substituent: molecule, product, bond dissociation enthalpy (kcal/mol)
- vinyl: C=CC(N)CCO, C=C[C](N)CCO + [H], 77.4
- 4-aminophenyl: Nc1ccc(C(N)CCO)cc1, N[C](CCO)c1ccc(N)cc1 + [H], 82.1
- cyano: N#CC(N)CCO, N#C[C](N)CCO + [H], 83.4
- benzyl: NC(CCO)Cc1ccccc1, N[C](CCO)Cc1ccccc1 + [H], 91.2
- carboxymethyl: NC(CCO)CC(=O)O, N[C](CCO)CC(=O)O + [H], 93.3

- 4-fluorophenyl: O=NC(CF)Cc1ccc(F)cc1, O=N[CH]CF + [CH2]c1ccc(F)cc1, 48.5
- cyano: N#CCC(CF)N=O, [CH2]C#N + O=N[CH]CF, 50.9
- methoxycarbonyl: COC(=O)CC(CF)N=O, [CH2]C(=O)OC + O=N[CH]CF, 58.0
- isopropyl: CC(C)CC(CF)N=O, [CH2]C(C)C + O=N[CH]CF, 61.1
- H: CC(CF)N=O, [CH3] + O=N[CH]CF, 61.6

- isopropenyl: C=C(C)CC(Br)c1cccs1, C=C(C)[CH]C(Br)c1cccs1 + [H], 86.7
- 4-(trifluoromethyl)phenyl: FC(F)(F)c1ccc(CC(Br)c2cccs2)cc1, FC(F)(F)c1ccc([CH]C(Br)c2cccs2)cc1 + [H], 88.3
- formyl: O=CCC(Br)c1cccs1, O=C[CH]C(Br)c1cccs1 + [H], 90.4
- phenoxy: BrC(COc1ccccc1)c1cccs1, BrC([CH]Oc1ccccc1)c1cccs1 + [H], 92.6
- allyl: C=CCCC(Br)c1cccs1, C=CC[CH]C(Br)c1cccs1 + [H], 97.5